**Conformers, calculated (gas phase, atoms numbered as in the SMILES, hydrogens last, from a machine-learned potential, ±0.4 kJ/mol)**

**NC(=O)[C@@H]1S[C@@H](S)C[C@H](F)[C@H]1B(O)O**

conformer: shape, ΔE (kJ/mol)
1: H15-N1-C2-O3 -177°; N1-C2-C4-S5 -47°; S5-C6-S7-H19 170°; C9-C11-B12-O13 72°; C11-B12-O13-H24 -178°; C2 on C4 equatorial; S7 on C6 axial; F10 on C9 equatorial; B12 on C11 equatorial, 0.0
2: H15-N1-C2-O3 -1°; N1-C2-C4-S5 -45°; S5-C6-S7-H19 71°; C9-C11-B12-O13 72°; C11-B12-O13-H24 -178°; C2 on C4 equatorial; S7 on C6 axial; F10 on C9 equatorial; B12 on C11 equatorial, 3.1
3: H15-N1-C2-O3 2°; N1-C2-C4-S5 46°; S5-C6-S7-H19 -53°; C9-C11-B12-O13 130°; C11-B12-O13-H24 9°; C2 on C4 equatorial; S7 on C6 axial; F10 on C9 equatorial; B12 on C11 equatorial; hydrogen bond O13-H···O3 1.83 Å, 8.1
4: H15-N1-C2-O3 -173°; N1-C2-C4-S5 29°; S5-C6-S7-H19 171°; C9-C11-B12-O13 49°; C11-B12-O13-H24 176°; C2 on C4 equatorial; S7 on C6 axial; F10 on C9 equatorial; B12 on C11 equatorial, 21.2

**COC(=O)C/C=C/CC=O**

1: C1-O2-C3-O4 0°; O2-C3-C5-C6 171°; C3-C5-C6-C7 -127°; C6-C7-C8-C9 128°; C7-C8-C9-O10 4°, 0.0
2: C1-O2-C3-O4 0°; O2-C3-C5-C6 -171°; C3-C5-C6-C7 128°; C6-C7-C8-C9 107°; C7-C8-C9-O10 114°, 0.2
3: C1-O2-C3-O4 0°; O2-C3-C5-C6 167°; C3-C5-C6-C7 -125°; C6-C7-C8-C9 -107°; C7-C8-C9-O10 -111°, 0.3
4: C1-O2-C3-O4 0°; O2-C3-C5-C6 156°; C3-C5-C6-C7 -129°; C6-C7-C8-C9 -127°; C7-C8-C9-O10 -4°, 0.5